## Binding of pairs of molecules (calculated, isolated molecules, best geometry found, against the relaxed molecules far apart, ±0.4 kJ/mol)

| pair | interaction energy (kJ/mol) |
| --- | --- |
| O[C@@H]1C=CCC1 with c1ccccc1 | -13.3 |